Computed bond dissociation enthalpies (isolated molecules, 298.15 K, ±0.5 kcal/mol)

**(4-nitrophenyl)cyclopropane (O=[N+]([O-])c1ccc(C2CC2)cc1)**

| bond | radicals formed | bond dissociation enthalpy (kcal/mol) |
| --- | --- | --- |
| C-N | O=[N+][O-] + [c]1ccc(C2CC2)cc1 | 74.9 |
| C-H | O=[N+]([O-])c1ccc([C]2CC2)cc1 + hydrogen atom ([H]) | 96.9 |
| C-H | O=[N+]([O-])c1ccc(C2[CH]C2)cc1 + hydrogen atom ([H]) | 108.5 |
| C-H | O=[N+]([O-])c1c[c]c(C2CC2)cc1 + hydrogen atom ([H]) | 112.8 |
| C-C | O=[N+]([O-])c1cc[c]cc1 + [CH]1CC1 | 114.0 |
| C-H | O=[N+]([O-])c1[c]cc(C2CC2)cc1 + hydrogen atom ([H]) | 115.3 |

**O=[N+]([O-])c1ccc(C2CC2CF)cc1**

| bond | radicals formed | bond dissociation enthalpy (kcal/mol) |
| --- | --- | --- |
| C-N | O=[N+][O-] + FCC1CC1c1cc[c]cc1 | 74.4 |
| C-H | O=[N+]([O-])c1ccc([C]2CC2CF)cc1 + hydrogen atom ([H]) | 96.7 |
| C-H | O=[N+]([O-])c1ccc(C2CC2[CH]F)cc1 + hydrogen atom ([H]) | 97.0 |
| C-C | O=[N+]([O-])c1ccc(C2[CH]C2)cc1 + [CH2]F | 100.2 |
| C-H | O=[N+]([O-])c1ccc(C2C[C]2CF)cc1 + hydrogen atom ([H]) | 107.9 |
| C-F | [CH2]C1CC1c1ccc([N+](=O)[O-])cc1 + fluorine atom ([F]) | 109.2 |
| C-H | O=[N+]([O-])c1ccc(C2[CH]C2CF)cc1 + hydrogen atom ([H]) | 109.2 |
| C-H | O=[N+]([O-])c1c[c]c(C2CC2CF)cc1 + hydrogen atom ([H]) | 112.8 |
| C-C | O=[N+]([O-])c1cc[c]cc1 + FCC1[CH]C1 | 113.8 |
| C-H | O=[N+]([O-])c1[c]cc(C2CC2CF)cc1 + hydrogen atom ([H]) | 115.5 |

**dihydroxyborylcyclopropane (OB(O)C1CC1)**

| bond | radicals formed | bond dissociation enthalpy (kcal/mol) |
| --- | --- | --- |
| C-H | OB(O)[C]1CC1 + hydrogen atom ([H]) | 102.8 |
| C-H | OB(O)C1[CH]C1 + hydrogen atom ([H]) | 108.1 |
| C-B | O[B]O + [CH]1CC1 | 114.0 |
| O-H | [O]B(O)C1CC1 + hydrogen atom ([H]) | 114.1 |
| B-O | hydroxyl radical ([OH]) + O[B]C1CC1 | 148.2 |